Computed electron affinities of radicals (isolated molecules, 298.15 K, ±2 kJ/mol)

radical: anion; electron affinity (kJ/mol)
- [CH2]S(=O)(=O)COC(=O)C(N)Br: [CH2-]S(=O)(=O)COC(=O)C(N)Br; 253.6
- CS(=O)(=O)[CH]OC(=O)C(N)Br: CS(=O)(=O)[CH-]OC(=O)C(N)Br; 236.5
- CS(=O)(=O)COC(=O)[C](N)Br: CS(=O)(=O)COC(=O)[C-](N)Br; 206.4
- N#C[CH]c1ccc(Oc2ccccc2)cc1: N#C[CH-]c1ccc(Oc2ccccc2)cc1; 199.4
- CC([O])CCC(=O)O: CC([O-])CCC(=O)O; 212.1
- CC(O)C[CH]C(=O)O: CC(O)C[CH-]C(=O)O; 207.8
- CC(O)CCC([O])=O: CC(O)CCC(=O)[O-]; 371.9